# Calculated geometry and vibrations (isolated molecules, Å, at the energy minimum)

## FC(F)(F)C[P@@](CCCC[C@H]1CCCCN1)c1ccccc1, C17H25F3NP

47
FC(F)(F)C[P@@](CCCC[C@H]1CCCCN1)c1ccccc1
F -1.644 -6.041 0.341
H -1.836 -4.013 -1.299
C -0.613 1.025 -2.361
C 3.194 -1.889 1.480
H -1.352 0.851 -3.147
C 2.487 -1.317 2.530
H 1.239 4.742 -0.319
C 1.098 -1.240 2.470
H 3.065 -2.822 -0.452
C 1.123 -2.305 0.293
H -2.191 3.841 2.096
F -0.254 -6.029 -1.303
H -0.244 4.264 -1.121
C 0.168 -0.266 -2.116
H -0.656 -1.661 1.330
C -0.462 4.528 1.003
H 0.675 -0.557 -3.038
H -1.305 -1.139 -0.780
H -1.775 2.543 -1.399
F 0.384 -5.386 0.652
H 1.321 2.329 -0.978
H -0.071 0.748 0.385
H 1.420 2.532 0.765
C -0.447 1.738 0.116
H -2.166 0.930 -0.863
P 0.321 -2.906 -1.239
C -0.706 -1.427 -1.647
H 3.013 -0.933 3.392
H -0.810 5.558 0.907
H 0.955 -0.086 -1.380
C 0.353 4.114 -0.217
C -1.053 -3.945 -0.543
H 0.543 -0.789 3.280
H 0.075 1.777 -2.752
C 0.761 2.648 -0.098
H 0.166 4.468 1.895
C 2.515 -2.378 0.367
C 0.424 -1.734 1.361
H 4.272 -1.955 1.524
H -1.401 -1.716 -2.441
H -1.962 1.605 1.476
C -0.635 -5.351 -0.215
H -1.481 -3.505 0.357
C -1.651 3.598 1.181
C -1.330 1.584 -1.130
H -2.348 3.748 0.344
N -1.179 2.219 1.294

Vibrational wavenumbers, cm⁻¹: 12, 19, 27, 33, 39, 53, 59, 67, 104, 141, 159, 183, 185, 226, 235, 248, 262, 304, 325, 348, 363, 381, 390, 406, 409, 418, 445, 489, 501, 530, 540, 542, 610, 625, 650, 699, 709, 715, 736, 753, 764, 770, 783, 831, 840, 847, 863, 868, 876, 896, 909, 921, 939, 968, 970, 992, 1010, 1016, 1031, 1046, 1049, 1068, 1073, 1078, 1090, 1101, 1106, 1125, 1132, 1143, 1151, 1175, 1181, 1185, 1202, 1205, 1217, 1248, 1264, 1283, 1294, 1298, 1308, 1310, 1330, 1333, 1338, 1352, 1356, 1370, 1383, 1388, 1390, 1394, 1410, 1424, 1454, 1466, 1470, 1476, 1485, 1494, 1498, 1501, 1505, 1511, 1519, 1519, 1620, 1636, 2954, 3015, 3022, 3024, 3025, 3033, 3035, 3038, 3050, 3062, 3063, 3068, 3076, 3077, 3080, 3084, 3086, 3091, 3123, 3161, 3177, 3188, 3198, 3208, 3514
Zero-point energy: 250.8 kcal/mol
Entropy at 298.15 K (vibrations below 60 cm^-1 counted as 60): 648.6 J/(mol K)
Rotational constants (GHz): 0.443, 0.129, 0.117

## NC(=O)[SiH2]CCc1ccccc1, C9H13NOSi

25
NC(=O)[SiH2]CCc1ccccc1
H -0.569 0.653 -3.698
C -1.148 0.615 1.663
C 0.157 0.228 2.380
N 1.771 -1.372 -1.021
Si 0.948 -1.332 1.714
H 1.874 -1.929 2.694
H -2.026 -1.034 -2.617
H -0.085 -2.330 1.344
H -1.479 1.595 2.014
C -0.193 1.588 -0.461
H 0.867 -1.770 -1.204
C -1.505 -0.301 -2.017
C -0.034 1.593 -1.840
H -1.931 -0.097 1.929
H 0.902 1.021 2.274
C -1.659 -0.303 -0.633
C -1.007 0.640 0.163
C 2.015 -0.839 0.207
H -0.030 0.118 3.450
O 2.933 -0.053 0.408
C -0.689 0.646 -2.624
H 2.252 -0.951 -1.800
H 0.603 2.333 -2.305
H 0.328 2.322 0.141
H -2.297 -1.041 -0.163

Vibrational wavenumbers, cm⁻¹: 40, 60, 71, 87, 105, 178, 197, 244, 318, 356, 404, 409, 429, 458, 490, 544, 588, 627, 631, 663, 694, 706, 718, 739, 765, 811, 862, 887, 928, 949, 958, 989, 1000, 1007, 1019, 1050, 1090, 1104, 1144, 1173, 1187, 1200, 1234, 1293, 1324, 1334, 1356, 1374, 1455, 1486, 1500, 1532, 1622, 1630, 1652, 1691, 2216, 2265, 3033, 3037, 3077, 3090, 3170, 3174, 3185, 3195, 3206, 3553, 3692
Zero-point energy: 126.2 kcal/mol
Entropy at 298.15 K (vibrations below 60 cm^-1 counted as 60): 463.8 J/(mol K)
Rotational constants (GHz): 1.134, 0.729, 0.585

## C(=C(\Oc1ccccc1)C1CC1)/c1ccccc1, C17H16O

34
C(=C(\Oc1ccccc1)C1CC1)/c1ccccc1
C -1.085 4.540 0.828
H 0.311 -2.514 -1.812
C -1.304 3.512 -0.077
H -2.007 -0.642 0.382
C 0.481 -4.320 -0.670
H 1.260 2.192 -1.452
H 0.467 -5.998 0.671
H 0.480 1.062 1.455
C 1.738 1.239 -1.618
H 1.572 -0.835 -0.879
H 2.803 1.223 -1.450
H -0.127 5.135 2.659
C 0.979 -0.006 -1.239
C 1.178 0.365 -2.694
C -0.371 0.071 -0.651
H -1.910 3.656 -0.960
C -0.950 -2.983 1.293
H -0.821 -4.802 2.417
H -1.530 5.509 0.648
C 0.165 -4.972 0.517
C -0.736 2.262 0.153
C -0.559 -4.300 1.496
C -0.617 -2.306 0.114
H -1.516 -2.464 2.056
C 0.046 2.035 1.279
H 1.852 -0.247 -3.274
H 0.874 2.905 3.049
H 0.308 0.728 -3.220
O -1.007 1.299 -0.788
C -0.299 4.332 1.958
C -1.051 -0.913 -0.050
H 1.022 -4.842 -1.446
C 0.090 -3.001 -0.873
C 0.262 3.080 2.175

Vibrational wavenumbers, cm⁻¹: 21, 35, 42, 63, 69, 119, 148, 194, 214, 241, 279, 316, 358, 414, 419, 436, 495, 511, 548, 585, 619, 626, 641, 689, 702, 711, 740, 764, 770, 791, 823, 836, 843, 863, 878, 893, 904, 915, 940, 963, 979, 991, 997, 1005, 1016, 1017, 1044, 1051, 1054, 1075, 1090, 1100, 1101, 1141, 1170, 1172, 1187, 1198, 1201, 1207, 1227, 1245, 1270, 1317, 1324, 1332, 1354, 1358, 1430, 1469, 1480, 1491, 1509, 1527, 1532, 1622, 1639, 1647, 1651, 1707, 3147, 3157, 3165, 3174, 3181, 3184, 3188, 3190, 3192, 3200, 3203, 3208, 3209, 3214, 3238, 3254
Zero-point energy: 176.5 kcal/mol
Entropy at 298.15 K (vibrations below 60 cm^-1 counted as 60): 521.7 J/(mol K)
Rotational constants (GHz): 0.868, 0.225, 0.196

## N[C@@H](O[C@@H](O)c1cnc(CO)c(F)n1)[C@H]1CC[C@H]1Br, C11H15BrFN3O3

34
N[C@@H](O[C@@H](O)c1cnc(CO)c(F)n1)[C@H]1CC[C@H]1Br
C -1.770 3.257 -2.105
C -0.795 2.258 -1.445
C -0.944 0.785 -1.722
H 3.727 -3.453 2.816
H -0.393 2.958 0.674
H 1.632 -3.748 4.433
H 0.044 0.947 -3.509
C -1.692 4.100 -0.811
H -1.552 0.626 -3.670
H -1.462 3.726 -3.035
N -0.729 0.420 -3.120
C 0.353 -2.013 2.602
C -0.149 -1.269 -0.880
H 0.241 2.540 -1.652
N -0.224 -1.621 1.508
C 1.767 -2.308 0.405
H -2.605 4.551 -0.435
C -1.170 2.854 -0.072
C 0.497 -1.764 0.383
H 2.303 -2.138 4.647
C 1.640 -2.557 2.671
O 3.560 -3.503 3.766
H -0.907 4.853 -0.871
H -1.952 0.453 -1.457
H 0.107 -1.417 -2.745
H 2.331 -2.434 -0.505
H -2.759 2.817 -2.227
H -1.221 -1.498 -0.847
Br -2.615 1.902 0.817
C 2.270 -2.993 3.966
F -0.335 -1.892 3.736
O 0.469 -1.874 -1.972
N 2.335 -2.701 1.556
O -0.001 0.137 -0.899

Vibrational wavenumbers, cm⁻¹: 11, 20, 30, 45, 67, 90, 118, 126, 140, 171, 179, 230, 243, 254, 264, 290, 322, 326, 358, 384, 410, 412, 482, 508, 536, 565, 579, 602, 630, 646, 683, 698, 700, 768, 788, 799, 826, 896, 912, 941, 945, 970, 986, 1006, 1023, 1035, 1042, 1071, 1098, 1104, 1127, 1145, 1175, 1181, 1187, 1203, 1219, 1238, 1264, 1265, 1266, 1274, 1281, 1293, 1297, 1308, 1326, 1351, 1375, 1421, 1430, 1430, 1459, 1479, 1483, 1500, 1513, 1537, 1602, 1646, 1647, 3005, 3021, 3031, 3045, 3049, 3067, 3069, 3131, 3146, 3154, 3236, 3492, 3590, 3681, 3718
Zero-point energy: 168.2 kcal/mol
Entropy at 298.15 K (vibrations below 60 cm^-1 counted as 60): 588.2 J/(mol K)
Rotational constants (GHz): 0.495, 0.154, 0.128

## N[C@@H](O[C@H](O)c1cnc(CO)c(F)n1)[C@@H]1CC[C@@H]1Br, C11H15BrFN3O3

34
N[C@@H](O[C@H](O)c1cnc(CO)c(F)n1)[C@@H]1CC[C@@H]1Br
C 0.560 -0.666 1.002
H -2.376 -2.866 1.011
O -0.555 -0.361 0.195
H 1.892 -1.935 -1.072
H -2.831 -0.548 -1.124
H 4.741 2.145 -2.481
H -3.597 0.855 2.267
H -1.854 -2.609 -0.517
C -1.755 -0.963 0.669
C -4.273 -0.331 0.574
C 1.757 -0.211 0.205
H -1.843 -0.790 1.746
H -5.054 -0.263 -0.176
N 2.257 0.994 0.514
C -2.931 1.268 0.221
C -2.873 -0.253 -0.074
Br -4.796 -1.842 1.687
O 0.500 -0.040 2.241
H -3.307 1.831 -0.630
H 5.846 1.335 -1.378
C -4.027 1.002 1.279
O 5.353 0.278 -3.071
H 0.858 0.849 2.126
F 3.777 2.592 0.084
C 2.296 -0.965 -0.822
C 3.832 0.668 -1.250
H 0.587 -1.740 1.184
C 5.000 1.173 -2.053
N 3.332 -0.522 -1.545
H -2.001 1.709 0.569
C 3.262 1.400 -0.205
H 4.772 -0.488 -2.979
N -1.680 -2.388 0.455
H -4.870 1.684 1.347

Vibrational wavenumbers, cm⁻¹: 16, 18, 28, 50, 65, 70, 118, 122, 125, 172, 206, 213, 234, 254, 273, 279, 309, 317, 348, 383, 399, 428, 475, 488, 512, 536, 549, 571, 609, 623, 668, 697, 728, 772, 794, 820, 826, 851, 907, 932, 935, 947, 995, 1003, 1025, 1035, 1046, 1078, 1091, 1105, 1114, 1140, 1153, 1177, 1192, 1203, 1222, 1240, 1257, 1261, 1267, 1270, 1285, 1298, 1302, 1319, 1330, 1351, 1373, 1407, 1429, 1442, 1470, 1485, 1488, 1507, 1510, 1519, 1600, 1649, 1656, 3020, 3047, 3051, 3073, 3083, 3088, 3089, 3127, 3144, 3155, 3203, 3506, 3600, 3727, 3747
Zero-point energy: 168.1 kcal/mol
Entropy at 298.15 K (vibrations below 60 cm^-1 counted as 60): 594.6 J/(mol K)
Rotational constants (GHz): 0.847, 0.099, 0.095

## CC(=O)N[C@@H]1CC[C@H]2CCSC[C@@H]2C1, C11H19NOS

33
CC(=O)N[C@@H]1CC[C@H]2CCSC[C@@H]2C1
H -2.751 -1.725 2.144
H 0.298 1.532 0.264
S 0.463 -1.031 3.891
H 1.827 0.670 0.065
C 0.742 0.548 0.072
C 0.323 -0.421 1.174
H -2.731 -1.215 -0.240
C -1.666 -1.610 2.225
C -1.194 -0.633 1.153
H -1.711 0.829 -1.186
H 0.352 1.066 2.738
C 0.807 0.095 2.524
H -1.219 -2.086 -0.425
C -1.215 -0.138 -1.333
H -1.518 -0.514 -2.312
H -1.675 -1.878 4.375
H -1.661 0.343 1.354
C 1.952 1.030 -2.835
N 0.684 0.997 -2.350
H -1.781 -0.197 3.855
C 0.290 0.070 -1.304
C -1.646 -1.096 -0.230
C 2.237 2.104 -3.857
H 0.803 -1.390 0.992
H 0.037 1.710 -2.633
H -1.221 -2.592 2.040
H 0.793 -0.874 -1.522
O 2.809 0.243 -2.469
H 1.344 2.630 -4.187
C -1.319 -1.162 3.635
H 2.726 1.645 -4.712
H 2.932 2.819 -3.420
H 1.888 0.231 2.514

Vibrational wavenumbers, cm⁻¹: 42, 48, 59, 72, 112, 145, 210, 232, 250, 267, 298, 333, 340, 376, 388, 425, 446, 473, 498, 527, 584, 626, 671, 693, 769, 775, 827, 848, 882, 925, 939, 958, 973, 1009, 1012, 1022, 1059, 1066, 1074, 1087, 1110, 1119, 1139, 1145, 1168, 1182, 1218, 1234, 1257, 1269, 1278, 1292, 1312, 1319, 1327, 1334, 1351, 1366, 1381, 1392, 1398, 1403, 1404, 1417, 1466, 1474, 1480, 1481, 1488, 1494, 1495, 1504, 1546, 1742, 2968, 3002, 3004, 3012, 3015, 3020, 3026, 3034, 3056, 3058, 3065, 3071, 3078, 3085, 3096, 3105, 3137, 3151, 3647
Zero-point energy: 182.9 kcal/mol
Entropy at 298.15 K (vibrations below 60 cm^-1 counted as 60): 498.5 J/(mol K)
Rotational constants (GHz): 1.366, 0.288, 0.251